**Computed reaction enthalpies from bond strengths (gas phase, 298.15 K, bond dissociation enthalpies in kcal/mol, machine-learned potential, ±0.5 kcal/mol)**

Cc1snnc1CO + S → CS + OCc1csnn1: ΔH 7.6 kcal/mol
  broken: C-C in Cc1snnc1CO 110.2, S-H in S 90.9
  formed: C-S in CS 74.4, C-H in OCc1csnn1 119.1

ClC#Cc1nnsn1 + N → NCl + C#Cc1nnsn1: ΔH 22.6 kcal/mol
  broken: Cl-C in ClC#Cc1nnsn1 111.3, N-H in N 107.2
  formed: Cl-N in NCl 61.3, C-H in C#Cc1nnsn1 134.6

ClC#Cn1ncnn1 + CCl → C + ClC#Cn1nnc(Cl)n1: ΔH -0.3 kcal/mol
  broken: H-C in ClC#Cn1ncnn1 121.8, C-Cl in CCl 83.6
  formed: H-C in C 104.7, C-Cl in ClC#Cn1nnc(Cl)n1 101.0

ClC(Br)Cn1cnnn1 + O → OC(Br)Cn1cnnn1 + Cl: ΔH -3.0 kcal/mol
  broken: C-Cl in ClC(Br)Cn1cnnn1 80.0, O-H in O 118.6
  formed: C-O in OC(Br)Cn1cnnn1 98.6, Cl-H in Cl 103.0